A relaxed molecule, calculated positions (Å). Atoms in the order of the SMILES, hydrogens last

atom	x (Å)	y (Å)	z (Å)
C1	2.314	0.808	1.755
N2	2.297	-0.351	1.237
C3	1.069	-0.867	0.809
O4	0.245	-1.335	1.554
C5	0.909	-0.887	-0.708
N6	-0.469	-0.683	-1.076
C7	-1.061	0.463	-0.637
C8	-2.551	0.554	-0.808
O9	-0.398	1.353	-0.129
H10	1.418	1.419	1.849
H11	3.260	1.206	2.106
H12	1.531	-0.112	-1.148
H13	1.244	-1.854	-1.081
H14	-1.051	-1.487	-1.228
H15	-2.805	1.548	-1.168
H16	-3.012	0.421	0.169
H17	-2.943	-0.196	-1.491

Bonds of each atom but hydrogen, with their lengths:
C1: N2 1.270, H10 1.089, H11 1.085
N2: C1 1.270, C3 1.399
C3: N2 1.399, O4 1.205, C5 1.526
O4: C3 1.205
C5: C3 1.526, N6 1.441, H12 1.087, H13 1.089
N6: C5 1.441, C7 1.363, H14 1.004
C7: N6 1.363, C8 1.503, O9 1.221
C8: C7 1.503, H15 1.087, H16 1.088, H17 1.087
O9: C7 1.221

Double bonds: C1=N2, C3=O4, C7=O9

SMILES: C=NC(=O)CNC(C)=O